**Calculated conformers (isolated molecules, atoms numbered as in the SMILES, hydrogens last, from a machine-learned potential, ±0.4 kJ/mol)**

C[C@H]1[C@@H](B(O)O)C[C@@](F)(OC(F)(F)F)[C@@H]1CCO:

{"conformer": "1", "shape": "C2-C3-B4-O5 85°; C3-B4-O5-H24 0°; C3-B4-O6-H25 179°; C7-C8-O10-C11 -82°; C8-O10-C11-F12 -82°; hydrogen bond O5-H···O10 2.08 Å", "relative_energy_kj_per_mol": 0.0}
{"conformer": "2", "shape": "C2-C3-B4-O5 104°; C3-B4-O5-H24 -179°; C3-B4-O6-H25 179°; C7-C8-O10-C11 -75°; C8-O10-C11-F12 162°", "relative_energy_kj_per_mol": 10.4}
{"conformer": "3", "shape": "C2-C3-B4-O5 -76°; C3-B4-O5-H24 179°; C3-B4-O6-H25 -179°; C7-C8-O10-C11 -44°; C8-O10-C11-F12 -167°", "relative_energy_kj_per_mol": 11.9}
{"conformer": "4", "shape": "C2-C3-B4-O5 104°; C3-B4-O5-H24 -179°; C3-B4-O6-H25 179°; C7-C8-O10-C11 -74°; C8-O10-C11-F12 163°", "relative_energy_kj_per_mol": 13.6}
{"conformer": "5", "shape": "C2-C3-B4-O5 -68°; C3-B4-O5-H24 179°; C3-B4-O6-H25 -179°; C7-C8-O10-C11 174°; C8-O10-C11-F12 173°", "relative_energy_kj_per_mol": 14.4}

FCOc1cccc(-c2ccccc2)c1:

{"conformer": "1", "shape": "F1-C2-O3-C4 -79°; C2-O3-C4-C5 -160°; C7-C8-C9-C10 -140°", "relative_energy_kj_per_mol": 0.0}
{"conformer": "2", "shape": "F1-C2-O3-C4 78°; C2-O3-C4-C5 -19°; C7-C8-C9-C10 -142°", "relative_energy_kj_per_mol": 0.3}
{"conformer": "3", "shape": "F1-C2-O3-C4 -78°; C2-O3-C4-C5 20°; C7-C8-C9-C10 39°", "relative_energy_kj_per_mol": 0.7}
{"conformer": "4", "shape": "F1-C2-O3-C4 -175°; C2-O3-C4-C5 175°; C7-C8-C9-C10 140°", "relative_energy_kj_per_mol": 14.5}
{"conformer": "5", "shape": "F1-C2-O3-C4 -177°; C2-O3-C4-C5 -3°; C7-C8-C9-C10 39°", "relative_energy_kj_per_mol": 14.6}

c1cc(Oc2nncs2)c2nncnc2n1:

{"conformer": "1", "shape": "C2-C3-O4-C5 -125°; C3-O4-C5-N6 26°", "relative_energy_kj_per_mol": 0.0}
{"conformer": "2", "shape": "C2-C3-O4-C5 -4°; C3-O4-C5-N6 -1°", "relative_energy_kj_per_mol": 1.0}
{"conformer": "3", "shape": "C2-C3-O4-C5 -132°; C3-O4-C5-N6 -153°", "relative_energy_kj_per_mol": 12.7}

O=C(N[C@H]1CCCCO1)[C@H]1C[C@@H]2CCS[C@H]21:

{"conformer": "1", "shape": "O1-C2-N3-C4 175°; C2-N3-C4-C5 159°; O1-C2-C10-C11 8°; N3 on C4 equatorial", "relative_energy_kj_per_mol": 0.0}
{"conformer": "2", "shape": "O1-C2-N3-C4 -10°; C2-N3-C4-C5 82°; O1-C2-C10-C11 3°; N3 on C4 equatorial", "relative_energy_kj_per_mol": 4.7}
{"conformer": "3", "shape": "O1-C2-N3-C4 8°; C2-N3-C4-C5 -54°; O1-C2-C10-C11 0°; N3 on C4 equatorial", "relative_energy_kj_per_mol": 15.0}
{"conformer": "4", "shape": "O1-C2-N3-C4 -7°; C2-N3-C4-C5 70°; O1-C2-C10-C11 179°; N3 on C4 axial", "relative_energy_kj_per_mol": 20.9}
{"conformer": "5", "shape": "O1-C2-N3-C4 -4°; C2-N3-C4-C5 80°; O1-C2-C10-C11 69°", "relative_energy_kj_per_mol": 21.1}